Bond dissociation enthalpies (calculated, isolated molecules, 298.15 K, machine-learned potential, ±0.4 kcal/mol)

Cc1csnc1P(C)C:

| bond | radicals formed | bond dissociation enthalpy (kcal/mol) |
| --- | --- | --- |
| C-P | C[P]c1nscc1C + methyl radical ([CH3]) | 69.8 |
| C-P | Cc1[c]nsc1 + C[P]C | 84.4 |
| C-H | [CH2]c1csnc1P(C)C + hydrogen atom ([H]) | 90.9 |
| C-H | [CH2]P(C)c1nscc1C + hydrogen atom ([H]) | 97.5 |
| C-C | methyl radical ([CH3]) + CP(C)c1[c]csn1 | 106.6 |
| C-H | Cc1[c]snc1P(C)C + hydrogen atom ([H]) | 115.9 |

Cc1csnn1:

| bond | radicals formed | bond dissociation enthalpy (kcal/mol) |
| --- | --- | --- |
| C-H | [CH2]c1csnn1 + hydrogen atom ([H]) | 92.0 |
| C-C | methyl radical ([CH3]) + [c]1csnn1 | 109.2 |
| C-H | Cc1[c]snn1 + hydrogen atom ([H]) | 118.7 |